## Isomers (calculated, gas phase, 298.15 K, ±0.2 kcal/mol)

### C11H14F3N3O

| isomer | ΔH relative to the lowest isomer listed (kcal/mol) |
| --- | --- |
| OCC[C@H]1c2cnncc2NCC[C@@H]1C(F)(F)F | 0.0 |
| OCC[C@H]1c2cnncc2NCC[C@H]1C(F)(F)F | 0.1 |

### C5H12O2S

| isomer | ΔH relative to the lowest isomer listed (kcal/mol) |
| --- | --- |
| C[C@H](CO)C[S@](C)=O | 0.0 |
| C[C@H](CO)C[S@@](C)=O | 0.2 |